Heats of reaction, calculated (isolated molecules, 298.15 K, ±3 kJ/mol)

| reaction | ΔH (kJ/mol) | ΔG (kJ/mol) |
| --- | --- | --- |
| NCC(CCl)c1cccs1 + Cl ⇌ CC(CN)c1cccs1 + ClCl | 116.8 | 115.4 |
| CC + NCC[SiH3] ⇌ CC([SiH3])CN + C | -9.1 | -5.5 |
| CC(Cl)C(CN)CC(N)=O + Cl ⇌ CCC(CN)CC(N)=O + ClCl | 135.4 | 129.8 |